Calculated geometry (gas phase, Å, at the energy minimum):

**O=C(CCl)CCC(=O)c1ccc(Cl)cc1, C11H10Cl2O2**

Rotational constants (GHz): 1.982, 0.147, 0.144

25
O=C(CCl)CCC(=O)c1ccc(Cl)cc1
O 0.5199 1.5702 2.6484
C 1.3006 0.6466 2.6313
C 1.4598 -0.2259 3.8566
Cl 3.1792 -0.5086 4.2351
C 2.1172 0.3108 1.4032
C 1.3155 0.5729 0.1430
C 0.1092 -0.3402 0.0780
O -0.1177 -1.1256 0.9792
C -0.7923 -0.2571 -1.1051
C -0.5696 0.6445 -2.1459
C -1.4318 0.6950 -3.2340
C -2.5197 -0.1664 -3.2716
Cl -3.5955 -0.1118 -4.6220
C -2.7624 -1.0718 -2.2435
C -1.8956 -1.1112 -1.1638
H 0.9942 0.2526 4.7100
H 1.0043 -1.1936 3.6582
H 3.0107 0.9374 1.4215
H 2.4492 -0.7243 1.4529
H 0.9663 1.6067 0.1236
H 1.9279 0.4220 -0.7477
H 0.2745 1.3180 -2.1173
H -1.2667 1.3896 -4.0437
H -3.6176 -1.7285 -2.2976
H -2.0595 -1.8012 -0.3488

**NC(=O)c1c(N)cccc1NC(=O)Nc1cncnn1, C11H11N7O2**

Rotational constants (GHz): 0.894, 0.152, 0.131

31
NC(=O)c1c(N)cccc1NC(=O)Nc1cncnn1
N -2.4302 3.1953 -0.0888
C -1.9807 1.9205 -0.0196
O -2.1004 1.2896 1.0317
C -1.3345 1.3520 -1.2405
C -1.6331 1.8204 -2.5363
N -2.6004 2.8162 -2.7653
C -0.9299 1.3315 -3.6348
C 0.0561 0.3769 -3.4613
C 0.3452 -0.1382 -2.2080
C -0.3566 0.3300 -1.0980
N -0.1370 -0.1859 0.1777
C 0.9025 -0.9731 0.5929
O 1.8309 -1.3545 -0.0913
N 0.7757 -1.2966 1.9345
C 1.6352 -2.0768 2.6862
C 2.8416 -2.6442 2.2280
N 3.5700 -3.3668 3.0560
C 3.0852 -3.5020 4.2981
N 1.9600 -2.9835 4.7646
N 1.2191 -2.2543 3.9360
H -2.2125 3.7806 -0.8762
H -2.7347 3.6051 0.7761
H -3.4396 2.7092 -2.2160
H -2.8329 2.8863 -3.7432
H -1.1709 1.7001 -4.6228
H 0.5962 0.0055 -4.3205
H 1.0964 -0.8960 -2.0765
H -0.8302 0.1266 0.8532
H -0.0319 -0.9838 2.4511
H 3.1805 -2.5008 1.2154
H 3.6610 -4.0892 4.9977

**CCO[C@@H]1[C@@H](Cl)S[C@H](C#N)N[C@]2(S(C)(=O)=O)CC[C@@]12Cl, C11H16Cl2N2O3S2**

Rotational constants (GHz): 0.315, 0.239, 0.209

36
CCO[C@@H]1[C@@H](Cl)S[C@H](C#N)N[C@]2(S(C)(=O)=O)CC[C@@]12Cl
C 0.4261 2.6994 3.8574
C 0.4225 2.5538 2.3569
O -0.2665 1.3448 2.0449
C -0.1659 0.9515 0.7029
C -1.0610 1.8502 -0.2116
Cl -0.0353 3.0963 -1.0007
S -2.2768 1.1644 -1.3633
C -1.4026 -0.1114 -2.3578
C -2.3059 -0.3792 -3.4793
N -3.0296 -0.6154 -4.3493
N -1.0685 -1.3916 -1.7375
C -0.1398 -1.3259 -0.6446
S 1.5092 -0.9061 -1.3612
C 1.7007 -2.1600 -2.5905
O 1.4316 0.3629 -2.0298
O 2.5249 -1.0904 -0.3665
C 0.0978 -2.5557 0.2682
C 0.3131 -1.5745 1.4504
C -0.4843 -0.5241 0.6568
Cl -2.2064 -0.8240 1.1002
H 0.9412 1.8598 4.3196
H 0.9332 3.6200 4.1417
H -0.5927 2.7327 4.2379
H 1.4405 2.5008 1.9582
H -0.0745 3.4046 1.8835
H 0.8668 1.0695 0.3559
H -1.7198 2.3981 0.4613
H -0.4960 0.3476 -2.7424
H -1.9139 -1.8556 -1.4238
H 0.9275 -2.0536 -3.3428
H 2.6876 -1.9689 -3.0074
H 1.6695 -3.1411 -2.1273
H 0.9221 -3.2128 0.0082
H -0.8199 -3.1298 0.3739
H 1.3562 -1.2924 1.5480
H -0.1110 -1.8441 2.4101

**CCO[C@@H]1[C@H](Cl)S[C@H](C#N)N[C@@]2(S(C)(=O)=O)CC[C@@]12Cl, C11H16Cl2N2O3S2**

Rotational constants (GHz): 0.329, 0.226, 0.188

36
CCO[C@@H]1[C@H](Cl)S[C@H](C#N)N[C@@]2(S(C)(=O)=O)CC[C@@]12Cl
C -2.6151 -1.3959 -2.5250
C -1.6793 -2.0774 -1.5610
O -1.1287 -1.0621 -0.7149
C -0.2093 -1.5109 0.2438
C -0.8160 -1.4554 1.6640
Cl -1.8207 -2.9191 1.9061
S -1.9904 -0.1234 2.0472
C -1.0627 1.4253 1.6087
C -2.1199 2.4370 1.4885
N -2.9712 3.2122 1.3878
N -0.2890 1.3780 0.4047
C 1.0072 0.7532 0.4738
S 2.1873 1.9175 -0.2949
C 1.4856 2.3104 -1.8632
O 2.1389 3.0923 0.5239
O 3.4392 1.2431 -0.4838
C 1.6759 0.3731 1.8284
C 2.1333 -0.9617 1.2003
C 1.1181 -0.7477 0.0703
Cl 1.6944 -1.1572 -1.5680
H -3.0690 -2.1327 -3.1855
H -2.0758 -0.6723 -3.1335
H -3.4062 -0.8800 -1.9846
H -2.2086 -2.8084 -0.9481
H -0.8640 -2.5794 -2.0873
H 0.0433 -2.5623 0.0759
H -0.0418 -1.5307 2.4192
H -0.4189 1.7185 2.4339
H -0.8327 0.9714 -0.3485
H 0.5163 2.7720 -1.7047
H 2.1790 3.0217 -2.3071
H 1.4240 1.4081 -2.4641
H 0.9573 0.2504 2.6335
H 2.4574 1.0526 2.1571
H 3.1470 -0.8888 0.8204
H 2.0152 -1.8711 1.7867

**O/N=C/[C@@H]1CNCC[C@@H]1Sc1ccnnn1, C9H13N5OS**

Rotational constants (GHz): 0.718, 0.317, 0.275

29
O/N=C/[C@@H]1CNCC[C@@H]1Sc1ccnnn1
O -2.4563 -1.7916 -2.3746
N -1.7830 -1.5660 -1.1630
C -1.6308 -0.3180 -0.9599
C -0.9484 0.1196 0.2956
C -1.8593 1.0380 1.1163
N -2.0864 2.2801 0.3892
C -0.8517 3.0381 0.2462
C 0.1304 2.2416 -0.6012
C 0.3665 0.8743 0.0371
S 1.5116 -0.0340 -1.0375
C 2.0341 -1.3371 -0.0045
C 2.8252 -2.3544 -0.5377
C 3.2090 -3.3234 0.3523
N 2.8472 -3.3018 1.6478
N 2.0981 -2.3186 2.0847
N 1.6879 -1.3370 1.2856
H -2.5181 -2.7486 -2.3997
H -2.0111 0.4108 -1.6700
H -0.7224 -0.7697 0.8824
H -1.3859 1.2070 2.0950
H -2.8157 0.5450 1.2852
H -2.7821 2.8362 0.8659
H -0.3849 3.2575 1.2190
H -1.0743 3.9874 -0.2391
H -0.2779 2.1259 -1.6071
H 1.0764 2.7771 -0.6847
H 0.8713 1.0009 0.9955
H 3.1078 -2.3755 -1.5797
H 3.8226 -4.1636 0.0610

**O/N=C\[C@@H]1CNCC[C@H]1Sc1ccnnn1, C9H13N5OS**

Rotational constants (GHz): 0.872, 0.272, 0.225

29
O/N=C\[C@@H]1CNCC[C@H]1Sc1ccnnn1
O -1.5227 3.0877 2.3642
N -1.7378 1.7644 2.7887
C -1.4243 0.9317 1.8737
C -0.9285 1.2634 0.5013
C -2.1295 1.5813 -0.4185
N -1.7710 1.8477 -1.7987
C -0.9751 0.7669 -2.3660
C 0.2685 0.4312 -1.5455
C -0.1274 0.1142 -0.1099
S 1.3240 -0.1709 0.9491
C 1.8067 -1.7822 0.4888
C 2.9574 -2.3341 1.0524
C 3.2544 -3.6081 0.6440
N 2.4939 -4.2821 -0.2379
N 1.4244 -3.7061 -0.7293
N 1.0670 -2.4713 -0.3837
H -1.7648 3.5895 3.1453
H -1.5834 -0.1035 2.1530
H -0.3035 2.1582 0.5585
H -2.8112 0.7260 -0.4081
H -2.6669 2.4358 -0.0115
H -1.2553 2.7175 -1.8543
H -0.6947 1.0347 -3.3837
H -1.6153 -0.1168 -2.4302
H 0.9514 1.2853 -1.5452
H 0.7921 -0.4209 -1.9788
H -0.7163 -0.8051 -0.0842
H 3.5677 -1.7914 1.7592
H 4.1198 -4.1431 1.0076